Distorted molecules: calculated positions (Å) and forces (eV/Å, ±0.009); atoms in the order of the SMILES, hydrogens last

C=CCN/C=C/B(O)O

Energy above the relaxed shape: 2.14 eV

atom  x (Å)  y (Å)  z (Å)  Fx (eV/Å)  Fy (eV/Å)  Fz (eV/Å)
C1    -2.14  2.94   -1.12  0.69       0.30       -2.49
C2    -1.23  2.07   -1.52  -0.49      -2.56      -2.36
C3    -0.98  0.75   -0.62  0.69       1.65       -3.38
N4    0.46   0.75   -0.54  0.57       2.59       0.03
C5    1.16   -0.17  0.12   -9.28      -3.98      -0.25
C6    0.50   -1.31  0.57   6.32       0.33       0.73
B7    1.51   -2.33  1.26   -1.26      -1.02      1.62
O8    1.05   -3.53  1.81   -1.60      -0.12      -0.68
O9    2.81   -2.15  1.65   -0.82      3.62       -2.32
H10   -2.48  2.82   -0.18  -1.44      -0.07      3.22
H11   -2.61  3.65   -1.76  0.29       0.47       -0.09
H12   -0.92  2.07   -2.69  -0.31      -0.24      3.05
H13   -1.32  -0.17  -1.16  0.24       0.84       0.26
H14   -1.59  0.82   0.28   0.33       0.13       0.73
H15   0.86   1.69   -0.54  -0.35      -0.77      -0.16
H16   2.06   -0.07  0.38   7.08       1.25       1.38
H17   -0.47  -1.58  0.47   -2.73      -0.25      -0.57
H18   0.08   -3.66  1.67   1.21       0.11       0.10
H19   3.26   -2.83  2.05   0.84       -2.28      1.18

Bond to hydrogen, length, relaxed length, force on H away from its neighbour:
C1–H10 1.01 1.08 3.50
C1–H11 1.07 1.08 0.24
C2–H12 1.21 1.09 -3.03
C3–H13 1.12 1.09 -0.89
C3–H14 1.09 1.09 0.43
N4–H15 1.02 1.00 -0.85
C5–H16 0.94 1.08 7.28
C6–H17 1.01 1.09 2.74
O8–H18 0.99 0.96 -1.22
O9–H19 0.91 0.96 2.64

CO[C@@H]1C=CCC[C@H]1C1CCC1

Energy above the relaxed shape: 0.36 eV

atom  x (Å)  y (Å)  z (Å)  Fx (eV/Å)  Fy (eV/Å)  Fz (eV/Å)
C1    -1.54  -1.38  -2.44  -0.19      1.30       1.49
O2    -1.43  -0.54  -1.14  -1.13      -1.84      -4.26
C3    -0.46  -1.12  -0.36  0.74       0.19       1.42
C4    -1.04  -2.23  0.47   0.11       -0.12      0.06
C5    -0.86  -2.35  1.78   0.00       -0.03      0.01
C6    -0.02  -1.39  2.58   -0.02      0.03       -0.02
C7    0.83   -0.51  1.68   0.04       0.10       0.05
C8    0.02   0.04   0.50   0.47       -0.20      0.49
C9    0.84   1.04   -0.29  -0.02      -0.01      -0.01
C10   1.28   2.35   0.41   -0.04      0.00       -0.03
C11   1.08   3.08   -0.94  -0.01      0.00       0.00
C12   0.17   1.91   -1.38  0.00       0.02       0.02
H13   -2.32  -0.93  -3.05  0.01       0.13       0.20
H14   -0.60  -1.37  -2.99  -0.02      0.22       0.35
H15   -1.82  -2.42  -2.24  0.04       0.22       0.30
H16   0.39   -1.49  -0.95  -0.08      0.06       -0.12
H17   -1.65  -2.95  -0.06  -0.01      0.00       0.01
H18   -1.35  -3.15  2.31   -0.01      0.00       0.02
H19   -0.68  -0.77  3.20   0.01       -0.01      -0.01
H20   0.61   -1.95  3.28   0.01       -0.01      0.01
H21   1.66   -1.10  1.28   0.01       0.00       0.00
H22   1.26   0.31   2.25   0.02       -0.01      0.03
H23   -0.87  0.55   0.89   0.01       -0.05      -0.03
H24   1.72   0.54   -0.71  0.02       0.00       -0.01
H25   2.26   2.39   0.87   0.03       0.00       0.01
H26   0.53   2.66   1.14   0.00       0.00       0.00
H27   0.65   4.08   -0.92  0.00       0.01       0.00
H28   2.01   3.10   -1.51  0.01       0.00       0.00
H29   -0.87  2.10   -1.13  0.02       0.00       0.00
H30   0.23   1.57   -2.41  0.00       0.01       0.00

Bond to hydrogen, length, relaxed length, force on H away from its neighbour:
C1–H13 1.09 1.09 -0.07
C1–H14 1.09 1.09 -0.19
C1–H15 1.10 1.10 -0.16
C3–H16 1.10 1.10 -0.02
C4–H17 1.08 1.08 0.00
C5–H18 1.08 1.08 0.01
C6–H19 1.10 1.10 -0.02
C6–H20 1.10 1.10 0.02
C7–H21 1.09 1.09 0.01
C7–H22 1.09 1.09 0.02
C8–H23 1.10 1.10 -0.04
C9–H24 1.10 1.10 0.02
C10–H25 1.08 1.08 0.03
C10–H26 1.09 1.09 0.00
C11–H27 1.09 1.09 0.01
C11–H28 1.09 1.09 0.01
C12–H29 1.09 1.09 -0.02
C12–H30 1.09 1.09 0.00